**Computed conformers (isolated molecules, atoms numbered as in the SMILES, hydrogens last, from a machine-learned potential, ±0.1 kcal/mol)**

**NC(=O)CNS(=O)(=O)c1cccc(C=O)c1**

conformer: shape | relative energy (kcal/mol)
- 1: H17-N1-C2-O3 7°; N1-C2-C4-N5 158°; C2-C4-N5-S6 -93°; C4-N5-S6-O7 177°; N5-S6-C9-C10 94° | 0.00
- 2: H17-N1-C2-O3 0°; N1-C2-C4-N5 -166°; C2-C4-N5-S6 98°; C4-N5-S6-O7 -171°; N5-S6-C9-C10 106° | 0.61
- 3: H17-N1-C2-O3 1°; N1-C2-C4-N5 164°; C2-C4-N5-S6 -97°; C4-N5-S6-O7 -57°; N5-S6-C9-C10 -107° | 0.62
- 4: H17-N1-C2-O3 6°; N1-C2-C4-N5 -41°; C2-C4-N5-S6 94°; C4-N5-S6-O7 -166°; N5-S6-C9-C10 71°; hydrogen bond N1-H···O8 2.04 Å | 1.80

**NC(=O)CNS(=O)(=O)c1cccc(Cl)c1**

- 1: H16-N1-C2-O3 3°; N1-C2-C4-N5 166°; C2-C4-N5-S6 -98°; C4-N5-S6-O7 -55°; N5-S6-C9-C10 -101° | 0.00
- 2: H16-N1-C2-O3 -165°; N1-C2-C4-N5 -10°; C2-C4-N5-S6 -91°; C4-N5-S6-O7 -176°; N5-S6-C9-C10 94° | 0.37
- 3: H16-N1-C2-O3 -6°; N1-C2-C4-N5 17°; C2-C4-N5-S6 -138°; C4-N5-S6-O7 -179°; N5-S6-C9-C10 91° | 0.45
- 4: H16-N1-C2-O3 7°; N1-C2-C4-N5 -40°; C2-C4-N5-S6 94°; C4-N5-S6-O7 -34°; N5-S6-C9-C10 75°; hydrogen bond N1-H···O7 2.04 Å | 0.63
- 5: H16-N1-C2-O3 -166°; N1-C2-C4-N5 40°; C2-C4-N5-S6 -94°; C4-N5-S6-O7 36°; N5-S6-C9-C10 108°; hydrogen bond N1-H···O7 2.05 Å | 0.64